## Effects of one substituent (computed, isolated molecules, 298.15 K, ±0.4 kcal/mol)

### Bond dissociation enthalpy

substituent: molecule; product; bond dissociation enthalpy (kcal/mol)
amino: NCC#CCN; N[CH]C#CCN + [H]; 81.5
formyl: NCC#CCC=O; NCC#C[CH]C=O + [H]; 81.9
mercapto: NCC#CCS; NCC#C[CH]S + [H]; 83.3
hydroxy: NCC#CCO; NCC#C[CH]O + [H]; 83.3
acetoxy: CC(=O)OCC#CCN; CC(=O)O[CH]C#CCN + [H]; 87.5
bromo: NCC#CCBr; NCC#C[CH]Br + [H]; 88.0
tert-butyl: CC(C)(C)CC#CCN; CC(C)(C)[CH]C#CCN + [H]; 89.7
hydroxymethyl: NCC#CCCO; NCC#C[CH]CO + [H]; 90.2

4-methoxyphenyl: COc1ccc(CC(O)CF)cc1; [CH2]c1ccc(OC)cc1 + O[CH]CF; 74.8
4-fluorophenyl: OC(CF)Cc1ccc(F)cc1; O[CH]CF + [CH2]c1ccc(F)cc1; 75.0
phenyl: OC(CF)Cc1ccccc1; O[CH]CF + [CH2]c1ccccc1; 75.2
formyl: O=CCC(O)CF; [CH2]C=O + O[CH]CF; 80.8
amino: NCC(O)CF; [CH2]N + O[CH]CF; 81.0
methyl: CCC(O)CF; [CH2]C + O[CH]CF; 86.6
ethyl: CCCC(O)CF; [CH2]CC + O[CH]CF; 86.9
benzyl: OC(CF)CCc1ccccc1; O[CH]CF + [CH2]Cc1ccccc1; 88.2

### Loss of hydrogen from the alcohol

substituent: molecule; product; reaction enthalpy (kcal/mol)
silyl: OCCC[SiH3]; O=CCC[SiH3] + [H][H]; 16.3
ethynyl: C#CCCCO; C#CCCC=O + [H][H]; 17.1
4-fluorophenyl: OCCCc1ccc(F)cc1; O=CCCc1ccc(F)cc1 + [H][H]; 17.1
2-furyl: OCCCc1ccco1; O=CCCc1ccco1 + [H][H]; 17.3
2-thienyl: OCCCc1cccs1; O=CCCc1cccs1 + [H][H]; 17.3
methoxymethyl: COCCCCO; COCCCC=O + [H][H]; 17.6
nitro: O=[N+]([O-])CCCO; O=CCC[N+](=O)[O-] + [H][H]; 18.1
methylsulfonyl: CS(=O)(=O)CCCO; CS(=O)(=O)CCC=O + [H][H]; 18.5